Computed bond dissociation enthalpies (isolated molecules, 298.15 K, from a machine-learned potential, ±0.6 kcal/mol)

CN(C)c1cccc(C=CCO)c1:

bond: radicals formed, bond dissociation enthalpy (kcal/mol)
C-N: [CH3] + C[N]c1cccc(C=CCO)c1, 70.0
C-O: [CH2]C=Cc1cccc(N(C)C)c1 + [OH], 75.3
C-H: CN(C)c1cccc(C=C[CH]O)c1 + [H], 76.8
C-H: [CH2]N(C)c1cccc(C=CCO)c1 + [H], 90.1
C-N: C[N]C + OCC=Cc1c[c]ccc1, 94.6
C-C: [CH]=Cc1cccc(N(C)C)c1 + [CH2]O, 97.8
C-H: CN(C)c1cccc([C]=CCO)c1 + [H], 104.4
O-H: CN(C)c1cccc(C=CC[O])c1 + [H], 105.7
C-H: CN(C)c1cccc(C=[C]CO)c1 + [H], 109.3
C-H: CN(C)c1[c]c(C=CCO)ccc1 + [H], 110.8
C-H: CN(C)c1[c]ccc(C=CCO)c1 + [H], 111.4
C-H: CN(C)c1c[c]cc(C=CCO)c1 + [H], 112.2
C-H: CN(C)c1cc[c]c(C=CCO)c1 + [H], 113.3
C-C: CN(C)c1c[c]ccc1 + [CH]=CCO, 116.6

CN(C)c1cccc(C=CCS)c1:

C-S: [CH2]C=Cc1cccc(N(C)C)c1 + [SH], 56.5
C-N: [CH3] + C[N]c1cccc(C=CCS)c1, 69.9
C-H: CN(C)c1cccc(C=C[CH]S)c1 + [H], 79.1
S-H: CN(C)c1cccc(C=CC[S])c1 + [H], 87.7
C-H: [CH2]N(C)c1cccc(C=CCS)c1 + [H], 90.1
C-N: C[N]C + SCC=Cc1c[c]ccc1, 94.5
C-C: [CH]=Cc1cccc(N(C)C)c1 + [CH2]S, 95.3
C-H: CN(C)c1cccc([C]=CCS)c1 + [H], 104.6
C-H: CN(C)c1cccc(C=[C]CS)c1 + [H], 108.1
C-H: CN(C)c1[c]c(C=CCS)ccc1 + [H], 110.8
C-H: CN(C)c1[c]ccc(C=CCS)c1 + [H], 111.4
C-H: CN(C)c1c[c]cc(C=CCS)c1 + [H], 112.2
C-H: CN(C)c1cc[c]c(C=CCS)c1 + [H], 113.3
C-C: CN(C)c1c[c]ccc1 + [CH]=CCS, 116.8